Conformers of CCOc1ncc2ccc(C)cc2c1B(O)O (computed, gas phase, atoms numbered as in the SMILES, hydrogens last, from a machine-learned potential, ±0.4 kJ/mol)

conformer: shape, relative energy (kJ/mol)
- 1: C1-C2-O3-C4 -179°; C2-O3-C4-N5 0°; C13-C14-B15-O16 1°; C14-B15-O16-H30 180°; C14-B15-O17-H31 0°, 0.00
- 2: C1-C2-O3-C4 -79°; C2-O3-C4-N5 -5°; C13-C14-B15-O16 179°; C14-B15-O16-H30 0°; C14-B15-O17-H31 -180°, 1.91
- 3: C1-C2-O3-C4 81°; C2-O3-C4-N5 3°; C13-C14-B15-O16 -1°; C14-B15-O16-H30 -180°; C14-B15-O17-H31 0°, 1.95